## Electron affinities of radicals (calculated, gas phase, 298.15 K, ±1.9 kJ/mol)

radical: anion, electron affinity (kJ/mol)
- O=C([CH]CO)C1CO1: O=C([CH-]CO)C1CO1, 226
- [O]CCC(=O)C1CO1: O=C(CC[O-])C1CO1, 241
- O=C(CCO)[C]1CO1: O=C(CCO)[C-]1CO1, 184
- O=C(F)[C]1CO1: O=C(F)[C-]1CO1, 185
- O=C(OC(F)(F)F)[C]1CO1: O=C(OC(F)(F)F)[C-]1CO1, 210